Conformers (calculated, isolated molecules, atoms numbered as in the SMILES, hydrogens last, ±0.1 kcal/mol)

COc1ccc(/C(CC(=O)O)=N/O)cc1:

conformer: shape | energy above the lowest (kcal/mol)
1: C1-O2-C3-C4 0°; C5-C6-C7-C8 25°; C6-C7-C8-C9 -95°; C7-C8-C9-O10 114°; C8-C9-O11-H23 2°; hydrogen bond O11-H···O13 1.87 Å | 0.00
2: C1-O2-C3-C4 -179°; C5-C6-C7-C8 -23°; C6-C7-C8-C9 95°; C7-C8-C9-O10 -114°; C8-C9-O11-H23 -2°; hydrogen bond O11-H···O13 1.87 Å | 0.32
3: C1-O2-C3-C4 179°; C5-C6-C7-C8 -172°; C6-C7-C8-C9 63°; C7-C8-C9-O10 -131°; C8-C9-O11-H23 180° | 0.81
4: C1-O2-C3-C4 0°; C5-C6-C7-C8 29°; C6-C7-C8-C9 -102°; C7-C8-C9-O10 25°; C8-C9-O11-H23 -178° | 0.85
5: C1-O2-C3-C4 180°; C5-C6-C7-C8 30°; C6-C7-C8-C9 -101°; C7-C8-C9-O10 21°; C8-C9-O11-H23 -178° | 0.96

COc1ccc(/C(CC(=O)O)=N\O)cc1:

1: C1-O2-C3-C4 0°; C5-C6-C7-C8 -148°; C6-C7-C8-C9 53°; C7-C8-C9-O10 -131°; C8-C9-O11-H23 -180° | 0.00
2: C1-O2-C3-C4 -1°; C5-C6-C7-C8 134°; C6-C7-C8-C9 -65°; C7-C8-C9-O10 -18°; C8-C9-O11-H23 178° | 0.11
3: C1-O2-C3-C4 179°; C5-C6-C7-C8 45°; C6-C7-C8-C9 -86°; C7-C8-C9-O10 0°; C8-C9-O11-H23 179° | 0.70
4: C1-O2-C3-C4 -179°; C5-C6-C7-C8 151°; C6-C7-C8-C9 96°; C7-C8-C9-O10 -128°; C8-C9-O11-H23 -6°; hydrogen bond O11-H···N12 2.10 Å | 0.79

COc1ccc(/C(CC=O)=N/O)cc1:

1: C1-O2-C3-C4 0°; C5-C6-C7-C8 -20°; C6-C7-C8-C9 93°; C7-C8-C9-O10 -121°; C7-N11-O12-H23 -179° | 0.00
2: C1-O2-C3-C4 -1°; C5-C6-C7-C8 -160°; C6-C7-C8-C9 -93°; C7-C8-C9-O10 121°; C7-N11-O12-H23 179° | 0.28

COc1ccc(/C(CC=O)=N\O)cc1:

1: C1-O2-C3-C4 0°; C5-C6-C7-C8 -23°; C6-C7-C8-C9 87°; C7-C8-C9-O10 -126°; C7-N11-O12-H23 -178° | 0.00
2: C1-O2-C3-C4 -180°; C5-C6-C7-C8 -24°; C6-C7-C8-C9 88°; C7-C8-C9-O10 -127°; C7-N11-O12-H23 -177° | 0.13
3: C1-O2-C3-C4 -179°; C5-C6-C7-C8 -151°; C6-C7-C8-C9 57°; C7-C8-C9-O10 -134°; C7-N11-O12-H23 176° | 0.20
4: C1-O2-C3-C4 0°; C5-C6-C7-C8 -147°; C6-C7-C8-C9 163°; C7-C8-C9-O10 130°; C7-N11-O12-H23 175° | 0.90
5: C1-O2-C3-C4 -179°; C5-C6-C7-C8 50°; C6-C7-C8-C9 69°; C7-C8-C9-O10 8°; C7-N11-O12-H23 178° | 1.05

COc1ccc(/C(CCC(=O)O)=N\O)cc1:

1: C1-O2-C3-C4 -1°; C5-C6-C7-C8 126°; C6-C7-C8-C9 153°; C7-C8-C9-C10 -67°; C8-C9-C10-O11 -15° | 0.00
2: C1-O2-C3-C4 0°; C5-C6-C7-C8 -43°; C6-C7-C8-C9 -63°; C7-C8-C9-C10 172°; C8-C9-C10-O11 -15° | 0.28
3: C1-O2-C3-C4 0°; C5-C6-C7-C8 -121°; C6-C7-C8-C9 65°; C7-C8-C9-C10 60°; C8-C9-C10-O11 -103° | 1.00
4: C1-O2-C3-C4 -180°; C5-C6-C7-C8 125°; C6-C7-C8-C9 -65°; C7-C8-C9-C10 -60°; C8-C9-C10-O11 104° | 1.14
5: C1-O2-C3-C4 179°; C5-C6-C7-C8 127°; C6-C7-C8-C9 -44°; C7-C8-C9-C10 -60°; C8-C9-C10-O11 -2° | 1.58

COc1ccc(/C(CCCO)=N/O)cc1:

1: C1-O2-C3-C4 -180°; C5-C6-C7-C8 162°; C6-C7-C8-C9 106°; C7-C8-C9-C10 -69°; C8-C9-C10-O11 -62° | 0.00
2: C1-O2-C3-C4 0°; C5-C6-C7-C8 16°; C6-C7-C8-C9 -106°; C7-C8-C9-C10 68°; C8-C9-C10-O11 65° | 0.01
3: C1-O2-C3-C4 1°; C5-C6-C7-C8 162°; C6-C7-C8-C9 106°; C7-C8-C9-C10 -69°; C8-C9-C10-O11 -63° | 0.31
4: C1-O2-C3-C4 180°; C5-C6-C7-C8 -15°; C6-C7-C8-C9 93°; C7-C8-C9-C10 -172°; C8-C9-C10-O11 64° | 0.47
5: C1-O2-C3-C4 179°; C5-C6-C7-C8 -166°; C6-C7-C8-C9 -95°; C7-C8-C9-C10 -177°; C8-C9-C10-O11 60° | 1.03